## Geometry (computed, gas phase, Å, at the energy minimum)

46
C18H23FO4
H 0.9544 0.4476 0.5328
C 2.7724 -0.7328 -1.1773
H 3.2319 0.2358 -1.3056
H 1.0576 1.9422 -2.9134
C -1.0785 0.0051 2.5924
C 1.4648 -0.9295 -1.6169
C 0.8708 1.5964 3.0776
H -2.6511 -0.9319 1.3918
C 0.3876 -0.7587 -4.3677
H -0.1246 -2.3475 -1.8409
C 0.4608 1.3282 0.1195
C 2.8829 -3.0229 -0.4280
O -4.0031 -0.2560 3.3603
H 1.5835 0.9334 2.5865
C 0.6622 0.2127 -2.2148
C 1.5827 -3.2273 -0.8769
H 0.9764 0.0074 -4.8682
C -1.9325 0.9624 0.5331
H 4.4920 -1.6136 -0.2503
C 0.8784 -2.1858 -1.4709
O -0.2347 -0.2436 -3.1988
C -0.2240 0.9141 -1.1675
C -3.4762 0.6514 2.5074
H -4.6969 0.2062 3.8473
C -0.6956 1.7806 1.0237
H 3.4316 -3.8321 0.0327
H -1.2076 2.0774 3.0723
O -3.8816 1.7836 2.4488
H -2.7504 1.6242 0.2612
H -0.3675 -0.6965 2.1465
H -0.8630 2.8482 0.8931
H -0.4196 -1.0843 -5.0164
H -1.2813 -0.3313 3.6084
H 0.8862 1.3663 4.1428
H 1.0328 -1.6075 -4.1344
H -2.1931 0.0765 -1.4812
H 1.1183 -4.1976 -0.7708
H -1.1434 -0.8391 -0.3966
H 1.2187 2.0919 -0.0456
C -2.3414 0.0637 1.7106
H 1.2235 2.6205 2.9526
F -0.6693 2.0978 -1.7983
C -1.4517 0.1660 -0.6918
C 3.4772 -1.7757 -0.5855
C -0.5290 1.4287 2.5114
O 1.5695 1.1454 -2.7354
SMILES: CO[C@](O)(c1ccccc1)[C@]1(F)C[C@H]2[C@@H](C1)[C@H](C(=O)O)C[C@H]2C

27
C7H13N3O4
C -0.1331 0.1424 0.2034
H -0.5433 -1.7295 -1.5311
H -2.4399 -0.0092 1.5731
H -1.8364 0.4406 -2.0549
C 2.9869 -0.9343 0.2040
H 2.1147 -0.3359 1.8090
H -3.2751 2.6340 -2.0873
C 1.7772 -1.4186 -0.5927
N -2.2226 3.0606 -0.2988
C -1.0856 1.2138 -0.2624
H 3.8207 -1.6034 0.0003
H -2.1176 -1.6921 2.0516
O 0.6798 0.7205 1.1840
H -1.0793 -0.3851 2.6564
N -1.2734 2.3311 0.3884
O 2.8120 -0.9658 1.6028
H 3.2802 0.0657 -0.1348
C -1.6625 -0.7381 1.8079
C -2.5600 2.3446 -1.3388
H 1.3120 -2.2481 -0.0567
H 0.2843 1.5710 1.4304
N -1.8781 1.1672 -1.3582
H 2.1320 -1.8028 -1.5513
H 1.1870 0.4743 -1.4371
O -0.1733 -0.9368 -1.9326
O -0.8238 -0.9799 0.6851
C 0.7172 -0.3863 -0.9595
SMILES: CO[C@](O)(c1nnc[nH]1)[C@H](O)CCO

26
C7H12N4O3
H -2.0147 0.8868 -3.9568
C 0.2091 1.0313 2.1645
H -3.1522 0.1444 -2.8467
N -2.9944 -0.5401 -0.7891
O 2.4850 0.1885 0.6553
O -0.2009 1.0484 -2.2244
H 1.1612 -1.3090 1.1178
C 1.2667 -0.4607 0.4318
N -2.2778 0.6029 -3.0329
C 0.1787 0.5830 0.7081
H 4.4746 -0.1085 0.8215
H 3.4839 -1.4616 1.4116
H -0.5649 1.7724 2.3541
H -3.8951 -1.4506 0.8574
N -1.7718 0.0660 -0.8589
C 3.5863 -0.7024 0.6313
H 0.3837 1.4259 0.0490
O 1.1842 -1.0057 -0.8518
H 0.0323 0.1875 2.8284
C -1.1611 0.0173 0.3644
C -3.0437 -0.9243 0.4629
N -1.9521 -0.6042 1.2121
H 1.1799 1.4650 2.3862
H 3.6717 -1.1948 -0.3364
C -1.3265 0.6152 -2.0894
H 1.0581 -0.2728 -1.4699
SMILES: CO[C@H](O)[C@H](C)c1ncnn1C(N)=O

26
C7H12N4O3
H -0.8761 1.1837 -1.8322
O -0.5572 -1.1476 -0.8539
H -1.7116 1.0895 2.6575
H 3.3379 1.6290 -1.9124
H -2.4629 -0.5803 -0.3870
C 1.9349 -0.6467 2.1852
H -0.9369 1.7024 0.3508
N 0.5833 -0.4750 2.2031
N 1.5240 0.4624 0.4708
C 0.3423 0.2165 1.1116
H -2.9874 0.8934 1.4459
H -2.1237 -0.5191 2.0796
C -1.0087 -2.0568 -1.8423
H -0.2326 -2.8073 -1.9553
H -1.9362 -2.5399 -1.5232
N 3.0727 1.1500 -1.0741
H 2.4702 -1.1832 2.9488
C -2.0205 0.5226 1.7824
O 0.8883 1.6974 -1.3597
C 1.7773 1.1560 -0.7348
H -1.1776 -1.5520 -2.7923
C -1.4887 -0.1288 -0.5983
H 3.7414 0.6896 -0.4831
O -1.6986 0.6909 -1.7039
N 2.5545 -0.1048 1.1655
C -1.0082 0.6581 0.6512
SMILES: CO[C@H](O)[C@@H](C)c1ncnn1C(N)=O

42
C15H22N2O2S
H -1.1774 1.6460 1.8903
H -1.0035 1.0611 -0.5094
H -1.4760 0.2287 -3.3280
H 1.8945 -2.0203 1.1966
H 1.6333 -3.4201 0.1667
C -2.2426 0.3025 -2.5548
C 0.8094 3.1704 -0.1259
O -1.9168 -0.4843 -1.4300
C 0.3876 -0.1348 2.9915
C 1.5335 3.4064 -3.5401
H -0.1173 -2.5771 2.6135
S 2.0979 4.9740 -3.1939
H 0.5388 0.8290 -1.9101
H 1.7337 -1.8078 -0.5542
C -0.1475 -2.2477 0.4477
H -1.6575 -2.9659 1.8388
C -0.5732 -2.9932 1.7173
C -0.7935 -2.9699 -0.7370
O 0.3728 -0.0433 -1.5259
H 0.1248 1.8882 3.9899
H -0.4672 -2.5515 -1.6859
C -0.0959 1.5543 1.7668
H -3.1841 -0.0727 -2.9446
H 1.5424 2.9651 -4.5245
H -0.5723 -0.4455 3.4047
H 1.1698 -0.7897 3.3673
C 1.3729 -2.3694 0.3046
H 1.2955 0.0949 1.0416
H -0.5054 -4.0225 -0.7031
C -0.6186 -0.7642 0.5645
N 1.7454 4.8408 -1.5959
N 1.0895 2.7920 -2.4757
H -1.8796 -2.9068 -0.6980
H -2.3616 1.3551 -2.2740
C 0.3874 2.5226 0.8039
H 1.6378 1.6607 3.0836
C 0.2894 0.0718 1.4620
C 0.5866 1.3864 3.1440
H -1.6190 -0.7788 1.0127
H -0.2702 -4.0392 1.6477
C -0.7944 0.0110 -0.7461
C 1.2307 3.6439 -1.3985
SMILES: CO[C@H](O)[C@H]([C@@H]1CC[C@H]1C#Cc1ncsn1)C(C)(C)C

48
C15H25F3N2O3
H 2.8822 1.7945 1.3701
C -0.4540 -0.4931 1.6754
C 2.5305 0.6158 -0.6390
H 0.3636 1.5899 3.9256
C 0.6531 -3.0345 0.8973
H 0.8876 3.2734 1.7628
C -3.0886 -0.6091 -2.7861
O 0.2859 1.8076 -1.7718
C 0.4797 1.9655 -0.3999
H -1.7071 3.2881 -1.0838
H -0.5636 -2.6914 -3.5794
C 1.3028 0.8295 0.2775
H 2.0816 -1.8885 -0.2131
H 2.1278 0.5235 2.2748
H -0.1045 0.9304 -1.8931
F 3.0540 1.7883 -1.0290
C 1.9097 1.3635 1.6139
C -0.3431 -0.7908 -0.7449
H -1.8184 -1.8680 1.0930
N -1.9750 -1.5282 -2.5768
H -0.9448 -3.7627 2.1638
C 1.2128 2.4676 2.4151
H -3.5418 -0.3732 -1.8275
C 1.4326 -1.7472 0.6462
H 2.0735 -1.5414 1.5076
H 1.3575 -3.8411 1.1110
C -1.3429 -1.9723 -3.8141
O -0.7256 2.0834 0.2920
H -2.3061 3.2981 0.5959
H 0.1087 -3.3106 -0.0083
C -0.3298 -2.8706 2.0463
H 1.9727 2.8873 3.0811
H -0.9011 -1.1373 -4.3687
H -2.7646 0.3216 -3.2651
N -1.2038 -1.7170 1.8844
O 0.0730 2.0967 3.1658
C 0.4964 -0.5258 0.4362
H 0.1602 -0.3405 2.5621
H 0.2212 -2.7334 2.9821
F 2.2702 -0.0852 -1.7427
H 1.0475 2.8970 -0.3114
H -3.8283 -1.0935 -3.4203
C -1.1150 -1.1512 -1.6076
C -1.4216 3.2727 -0.0326
H -1.1352 0.3442 1.5987
H -2.0944 -2.4528 -4.4375
H -0.8031 4.1504 0.1802
F 3.5274 -0.0298 -0.0064
SMILES: CO[C@H](O)[C@](CCO)(C(F)(F)F)[C@@]1(C#CN(C)C)CCCNC1